**Geometry, calculated (gas phase, Å, at the energy minimum)**

C[Si](C)(C)C[C@H](F)c1ccccc1, C11H17FSi:

Rotational constants (GHz): 1.001, 0.487, 0.420

30
C[Si](C)(C)C[C@H](F)c1ccccc1 C11H17FSi
C 2.7163 2.1200 -0.8061
Si 1.5583 0.7448 -0.2979
C 2.5120 -0.8560 -0.1426
C 0.7641 1.1759 1.3355
C 0.2737 0.5913 -1.6740
C -0.5802 -0.6565 -1.6796
F -1.4328 -0.6085 -2.7938
C -1.4182 -0.8193 -0.4433
C -1.1975 -1.8852 0.4221
C -1.9260 -2.0002 1.6029
C -2.8923 -1.0528 1.9154
C -3.1342 0.0041 1.0410
C -2.3992 0.1217 -0.1303
H 3.4889 2.2821 -0.0533
H 3.2118 1.8897 -1.7501
H 2.1754 3.0588 -0.9342
H 1.8741 -1.6695 0.2053
H 3.3264 -0.7476 0.5756
H 2.9490 -1.1540 -1.0970
H 0.0819 0.3969 1.6768
H 1.5304 1.3142 2.1007
H 0.1976 2.1057 1.2617
H 0.8017 0.6453 -2.6303
H -0.3833 1.4651 -1.6281
H 0.0401 -1.5445 -1.8156
H -0.4506 -2.6283 0.1736
H -1.7431 -2.8298 2.2712
H -3.4610 -1.1402 2.8302
H -3.8942 0.7361 1.2752
H -2.5892 0.9406 -0.8110

Cc1ccc([C@H](F)Cc2ccncc2)cc1, C14H14FN:

Rotational constants (GHz): 0.761, 0.387, 0.288

30
Cc1ccc([C@H](F)Cc2ccncc2)cc1 C14H14FN
C 0.1124 -2.8484 -3.1910
C 0.4040 -2.1184 -1.9107
C 0.2380 -2.7429 -0.6743
C 0.5378 -2.0811 0.5100
C 1.0238 -0.7762 0.4805
C 1.2862 -0.0324 1.7563
F 1.8636 -0.8907 2.6900
C 0.0179 0.5292 2.3950
C -0.6344 1.5592 1.5198
C -0.2207 2.8884 1.5405
C -0.8175 3.8008 0.6791
N -1.7827 3.4826 -0.1869
C -2.1761 2.2063 -0.2007
C -1.6395 1.2212 0.6189
C 1.1966 -0.1472 -0.7483
C 0.8829 -0.8094 -1.9294
H -0.2804 -2.1716 -3.9480
H -0.6120 -3.6452 -3.0338
H 1.0210 -3.2998 -3.5916
H -0.1312 -3.7598 -0.6389
H 0.4079 -2.5824 1.4596
H 2.0012 0.7732 1.5786
H 0.2925 0.9662 3.3553
H -0.6635 -0.3020 2.5799
H 0.5529 3.2153 2.2233
H -0.5088 4.8384 0.6854
H -2.9599 1.9587 -0.9052
H -1.9961 0.2024 0.5473
H 1.5686 0.8693 -0.7835
H 1.0157 -0.3039 -2.8773

Cc1ccc(C[C@H](F)S(C)(=O)=O)cc1, C10H13FO2S:

Rotational constants (GHz): 1.230, 0.384, 0.358

27
Cc1ccc(C[C@H](F)S(C)(=O)=O)cc1 C10H13FO2S
C -1.7513 3.2658 -1.1921
C -1.4076 1.8710 -0.7523
C -1.5403 1.4888 0.5830
C -1.2507 0.1922 0.9897
C -0.8112 -0.7594 0.0696
C -0.4418 -2.1487 0.5126
C 0.8801 -2.2575 1.2482
F 0.8625 -1.5272 2.4179
S 2.3443 -1.7451 0.3063
C 2.3819 0.0142 0.4201
O 2.1078 -2.1393 -1.0530
O 3.4812 -2.2499 1.0160
C -0.6843 -0.3850 -1.2668
C -0.9772 0.9135 -1.6695
H -1.5385 3.9882 -0.4062
H -2.8116 3.3441 -1.4347
H -1.1874 3.5478 -2.0792
H -1.8745 2.2149 1.3129
H -1.3557 -0.0799 2.0314
H -1.1993 -2.5451 1.1917
H -0.3846 -2.8165 -0.3460
H 1.1065 -3.2962 1.4981
H 3.2958 0.2978 -0.0985
H 2.4369 0.2925 1.4677
H 1.5098 0.4390 -0.0672
H -0.3264 -1.1064 -1.9889
H -0.8642 1.1866 -2.7108